Computed electron affinities of radicals (gas phase, 298.15 K, machine-learned potential, ±0.6 kcal/mol)

| radical | anion | electron affinity (kcal/mol) |
| --- | --- | --- |
| O=[N+]([O-])C1=Nc2ccc(C(F)(F)F)cc2[N]1 | O=[N+]([O-])c1nc2ccc(C(F)(F)F)cc2[n-]1 | 102.9 |